## Isomers (computed, isolated molecules, 298.15 K)

### C6H8F3NO2S (±0.6 kcal/mol)

{"isomer": "O/N=C/[C@@]1(C(F)(F)F)OCCCS1", "delta_h_relative_to_the_lowest_isomer_listed_kcal_per_mol": 67.2}
{"isomer": "CN[C@@]1(C(=O)CC(F)(F)F)S[C@H]1O", "delta_h_relative_to_the_lowest_isomer_listed_kcal_per_mol": 34.5}
{"isomer": "FC(F)(F)O[C@@H]1NS[C@H]2OCC[C@H]21", "delta_h_relative_to_the_lowest_isomer_listed_kcal_per_mol": 32.0}
{"isomer": "FC(F)(F)O[C@@]12CCO[C@@H]1SCN2", "delta_h_relative_to_the_lowest_isomer_listed_kcal_per_mol": 25.9}
{"isomer": "CC(=O)NCC(=S)OCC(F)(F)F", "delta_h_relative_to_the_lowest_isomer_listed_kcal_per_mol": 15.3}
{"isomer": "CC(=O)N1CCS[C@@H]1OC(F)(F)F", "delta_h_relative_to_the_lowest_isomer_listed_kcal_per_mol": 9.3}
{"isomer": "NC(=O)[C@@]1(OC(F)(F)F)CCCS1", "delta_h_relative_to_the_lowest_isomer_listed_kcal_per_mol": 1.8}
{"isomer": "CC(=O)NCC(=O)SCC(F)(F)F", "delta_h_relative_to_the_lowest_isomer_listed_kcal_per_mol": 0.9}
{"isomer": "CC(=O)NCSC(=O)CC(F)(F)F", "delta_h_relative_to_the_lowest_isomer_listed_kcal_per_mol": 0.0}

### C17H23N3O3 (±0.3 kcal/mol)

{"isomer": "C#C[C@@H]1C[C@@H](NC(=O)[C@@H]2[C@H](C#N)CC[C@@]2(C)N)[C@@H]1[C@H](C)C(=O)O", "delta_h_relative_to_the_lowest_isomer_listed_kcal_per_mol": 2.6}
{"isomer": "C#C[C@@H]1C[C@H](NC(=O)[C@@H]2[C@@H](C#N)CC[C@]2(C)N)[C@@H]1[C@H](C)C(=O)O", "delta_h_relative_to_the_lowest_isomer_listed_kcal_per_mol": 2.2}
{"isomer": "C#C[C@@H]1C[C@H](NC(=O)[C@@H]2[C@@H](C#N)CC[C@]2(C)N)[C@H]1[C@H](C)C(=O)O", "delta_h_relative_to_the_lowest_isomer_listed_kcal_per_mol": 0.7}
{"isomer": "C#C[C@@H]1C[C@@H](NC(=O)[C@H]2[C@H](C#N)CC[C@]2(C)N)[C@@H]1[C@H](C)C(=O)O", "delta_h_relative_to_the_lowest_isomer_listed_kcal_per_mol": 0.0}

### C7H16N2Si (±0.5 kcal/mol)

{"isomer": "CC(C)(C)[C@@](N)(C#N)C[SiH3]", "delta_h_relative_to_the_lowest_isomer_listed_kcal_per_mol": 29.3}
{"isomer": "C[Si](C)(C)C[C@@H](C#N)CN", "delta_h_relative_to_the_lowest_isomer_listed_kcal_per_mol": 2.3}
{"isomer": "C[Si](C)(C)C[C@@H](N)CC#N", "delta_h_relative_to_the_lowest_isomer_listed_kcal_per_mol": 0.0}

### C14H18O (±0.2 kcal/mol)

{"isomer": "COc1ccc(/C=C(/C)C2CCC2)cc1", "delta_h_relative_to_the_lowest_isomer_listed_kcal_per_mol": 0.5}
{"isomer": "COc1ccc(/C=C(\\C)C2CCC2)cc1", "delta_h_relative_to_the_lowest_isomer_listed_kcal_per_mol": 0.0}

### C11H13FS (±0.2 kcal/mol)

{"isomer": "Fc1ccc([C@@H]2CC[C@@H](S)C2)cc1", "delta_h_relative_to_the_lowest_isomer_listed_kcal_per_mol": 0.3}
{"isomer": "Fc1ccc([C@@H]2CC[C@H](S)C2)cc1", "delta_h_relative_to_the_lowest_isomer_listed_kcal_per_mol": 0.0}

### C11H18OS (±0.6 kcal/mol)

{"isomer": "C=C[C@@H](CCO)S/C=C/C1CCC1", "delta_h_relative_to_the_lowest_isomer_listed_kcal_per_mol": 58.6}
{"isomer": "CO[C@@]12[C@H](CC[C@@H]1CS)C[C@@H]1C[C@@H]12", "delta_h_relative_to_the_lowest_isomer_listed_kcal_per_mol": 46.5}
{"isomer": "CO[C@@]12CCC[C@@H]1S[C@@H]1CC[C@@H]1C2", "delta_h_relative_to_the_lowest_isomer_listed_kcal_per_mol": 31.1}
{"isomer": "CC(=O)[C@@H]1CC[C@@H]2CCC[C@@H]2CS1", "delta_h_relative_to_the_lowest_isomer_listed_kcal_per_mol": 5.2}
{"isomer": "C1CC[C@@H]2O[C@@H]3CCSC[C@H]3[C@@H]2C1", "delta_h_relative_to_the_lowest_isomer_listed_kcal_per_mol": 4.5}
{"isomer": "C1CC[C@@H]2S[C@@H]3CCO[C@@H]3C[C@H]2C1", "delta_h_relative_to_the_lowest_isomer_listed_kcal_per_mol": 3.7}
{"isomer": "C1CO[C@@]23CCS[C@@H]2CCC[C@H]3C1", "delta_h_relative_to_the_lowest_isomer_listed_kcal_per_mol": 2.6}
{"isomer": "C1CC[C@@H]2O[C@@H]3CSC[C@@H]3C[C@H]2C1", "delta_h_relative_to_the_lowest_isomer_listed_kcal_per_mol": 0.0}

### C7H13BO2 (±0.2 kcal/mol)

{"isomer": "CC/C=C(\\B(O)O)C1CC1", "delta_h_relative_to_the_lowest_isomer_listed_kcal_per_mol": 0.6}
{"isomer": "CC/C=C(/B(O)O)C1CC1", "delta_h_relative_to_the_lowest_isomer_listed_kcal_per_mol": 0.0}

### C14H19FN2 (±0.7 kcal/mol)

{"isomer": "F[C@@H]1C[C@@H](/C=C\\c2ccn[nH]2)[C@@H]2CCCC[C@H]21", "delta_h_relative_to_the_lowest_isomer_listed_kcal_per_mol": 9.6}
{"isomer": "C[C@@H]1C[C@@H](F)[C@@H]2[C@H]1c1cccnc1[C@H]2N(C)C", "delta_h_relative_to_the_lowest_isomer_listed_kcal_per_mol": 0.0}